Bond strengths of [N-]=[N+]=NC(=O)CB(O)O, calculated (gas phase, 298.15 K, ±2 kJ/mol)

| bond | radicals formed | bond dissociation enthalpy (kJ/mol) |
| --- | --- | --- |
| B-O | [N-]=[N+]=NC(=O)C[B]O + [OH] | 625.0 |
| O-H | [N-]=[N+]=NC(=O)CB([O])O + [H] | 485.4 |
| C-B | [CH2]C(=O)N=[N+]=[N-] + O[B]O | 421.4 |
| C-H | [N-]=[N+]=NC(=O)[CH]B(O)O + [H] | 389.5 |
| C-C | [N-]=[N+]=N[C]=O + [CH2]B(O)O | 365.7 |
| C-N | [N]=[N+]=[N-] + O=[C]CB(O)O | 320.2 |